Reaction enthalpies from bond strengths, computed (isolated molecules, 298.15 K, bond dissociation enthalpies in kJ/mol, ±1.9 kJ/mol):

O=COCCCl + BrBr -> O=COCC(Cl)Br + Br: ΔH -34.3 kJ/mol
  broken: C-H in O=COCCCl 407.5, Br-Br in BrBr 192.5
  formed: C-Br in O=COCC(Cl)Br 269.6, H-Br in Br 364.7